Computed conformers (gas phase, atoms numbered as in the SMILES, hydrogens last, from a machine-learned potential, ±0.1 kcal/mol):

**CS(=O)(=O)c1ccc2c(c1)[C@H](CCO)C2**

{"conformer": "1", "shape": "C1-S2-C5-C6 -88°; C9-C11-C12-C13 70°; C11-C12-C13-O14 61°; C12-C13-O14-H27 -179°", "energy_above_the_lowest_kcal_per_mol": 0.00}
{"conformer": "2", "shape": "C1-S2-C5-C6 -96°; C9-C11-C12-C13 83°; C11-C12-C13-O14 -62°; C12-C13-O14-H27 180°", "energy_above_the_lowest_kcal_per_mol": 0.07}
{"conformer": "3", "shape": "C1-S2-C5-C6 92°; C9-C11-C12-C13 -172°; C11-C12-C13-O14 -62°; C12-C13-O14-H27 -180°", "energy_above_the_lowest_kcal_per_mol": 0.15}
{"conformer": "4", "shape": "C1-S2-C5-C6 -93°; C9-C11-C12-C13 -173°; C11-C12-C13-O14 -63°; C12-C13-O14-H27 179°", "energy_above_the_lowest_kcal_per_mol": 0.31}
{"conformer": "5", "shape": "C1-S2-C5-C6 89°; C9-C11-C12-C13 -174°; C11-C12-C13-O14 -62°; C12-C13-O14-H27 -68°", "energy_above_the_lowest_kcal_per_mol": 0.38}

**CS(=O)(=O)c1ccc2c(c1)CC[C@H](C(=O)OC(F)(F)F)CN2**

{"conformer": "1", "shape": "C1-S2-C5-C6 -90°; C12-C13-C14-O15 -109°; C13-C14-O16-C17 -177°; C14-O16-C17-F18 61°", "energy_above_the_lowest_kcal_per_mol": 0.00}
{"conformer": "2", "shape": "C1-S2-C5-C6 88°; C12-C13-C14-O15 -113°; C13-C14-O16-C17 -178°; C14-O16-C17-F18 179°", "energy_above_the_lowest_kcal_per_mol": 0.09}
{"conformer": "3", "shape": "C1-S2-C5-C6 86°; C12-C13-C14-O15 -16°; C13-C14-O16-C17 178°; C14-O16-C17-F18 -179°", "energy_above_the_lowest_kcal_per_mol": 0.44}
{"conformer": "4", "shape": "C1-S2-C5-C6 -89°; C12-C13-C14-O15 -129°; C13-C14-O16-C17 -180°; C14-O16-C17-F18 179°", "energy_above_the_lowest_kcal_per_mol": 0.55}

**CS(=O)(=O)c1ccc2c(c1)CCCCS2**

{"conformer": "1", "shape": "C1-S2-C5-C6 -88°", "energy_above_the_lowest_kcal_per_mol": 0.00}
{"conformer": "2", "shape": "C1-S2-C5-C6 89°", "energy_above_the_lowest_kcal_per_mol": 0.15}
{"conformer": "3", "shape": "C1-S2-C5-C6 -87°", "energy_above_the_lowest_kcal_per_mol": 2.76}
{"conformer": "4", "shape": "C1-S2-C5-C6 89°", "energy_above_the_lowest_kcal_per_mol": 2.78}

**CS(=O)(=O)c1ccc2cc(C(=O)Oc3cc[nH]c3)nnc2c1**

{"conformer": "1", "shape": "C1-S2-C5-C6 -87°; C9-C10-C11-O12 -2°; C10-C11-O13-C14 -179°; C11-O13-C14-C15 178°", "energy_above_the_lowest_kcal_per_mol": 0.00}
{"conformer": "2", "shape": "C1-S2-C5-C6 87°; C9-C10-C11-O12 2°; C10-C11-O13-C14 -179°; C11-O13-C14-C15 -19°", "energy_above_the_lowest_kcal_per_mol": 1.34}
{"conformer": "3", "shape": "C1-S2-C5-C6 -87°; C9-C10-C11-O12 -177°; C10-C11-O13-C14 -180°; C11-O13-C14-C15 -179°", "energy_above_the_lowest_kcal_per_mol": 1.36}
{"conformer": "4", "shape": "C1-S2-C5-C6 86°; C9-C10-C11-O12 3°; C10-C11-O13-C14 179°; C11-O13-C14-C15 35°", "energy_above_the_lowest_kcal_per_mol": 1.42}

**CS(=O)(=O)c1ccc2cc(NS(=O)(=O)c3cccnn3)cnc2n1**

{"conformer": "1", "shape": "C1-S2-C5-C6 158°; C9-C10-N11-S12 61°; C10-N11-S12-O13 174°; N11-S12-C15-C16 -140°", "energy_above_the_lowest_kcal_per_mol": 0.00}
{"conformer": "2", "shape": "C1-S2-C5-C6 159°; C9-C10-N11-S12 63°; C10-N11-S12-O13 174°; N11-S12-C15-C16 -138°", "energy_above_the_lowest_kcal_per_mol": 0.01}
{"conformer": "3", "shape": "C1-S2-C5-C6 -162°; C9-C10-N11-S12 62°; C10-N11-S12-O13 -53°; N11-S12-C15-C16 -141°", "energy_above_the_lowest_kcal_per_mol": 0.15}
{"conformer": "4", "shape": "C1-S2-C5-C6 -169°; C9-C10-N11-S12 -112°; C10-N11-S12-O13 174°; N11-S12-C15-C16 -140°", "energy_above_the_lowest_kcal_per_mol": 0.30}
{"conformer": "5", "shape": "C1-S2-C5-C6 154°; C9-C10-N11-S12 -112°; C10-N11-S12-O13 174°; N11-S12-C15-C16 -140°", "energy_above_the_lowest_kcal_per_mol": 0.43}

**CS(=O)(=O)c1ccc2cccc(/C(=N/O)NN)c2c1**

{"conformer": "1", "shape": "C1-S2-C5-C6 -85°; C11-C12-C13-N14 -54°; C13-N14-O15-H28 179°; C12-C13-N16-N17 -32°; C13-N16-N17-H30 -37°", "energy_above_the_lowest_kcal_per_mol": 0.00}
{"conformer": "2", "shape": "C1-S2-C5-C6 88°; C11-C12-C13-N14 -123°; C13-N14-O15-H28 177°; C12-C13-N16-N17 39°; C13-N16-N17-H30 -82°", "energy_above_the_lowest_kcal_per_mol": 0.25}
{"conformer": "3", "shape": "C1-S2-C5-C6 -75°; C11-C12-C13-N14 -51°; C13-N14-O15-H28 179°; C12-C13-N16-N17 -28°; C13-N16-N17-H30 -96°", "energy_above_the_lowest_kcal_per_mol": 0.54}
{"conformer": "4", "shape": "C1-S2-C5-C6 -87°; C11-C12-C13-N14 125°; C13-N14-O15-H28 -176°; C12-C13-N16-N17 -37°; C13-N16-N17-H30 -94°", "energy_above_the_lowest_kcal_per_mol": 0.82}